**Calculated enthalpies of homolysis (gas phase, 298.15 K, ±0.02 eV)**

CC(F)c1ccccc1

bond,radicals formed,enthalpy of homolysis (eV)
C-H,CC(F)c1cc[c]cc1 + [H],4.896
C-H,CC(F)c1c[c]ccc1 + [H],4.883
C-H,CC(F)c1[c]cccc1 + [H],4.876
C-H,[CH2]C(F)c1ccccc1 + [H],4.485
C-C,C[CH]F + [c]1ccccc1,4.453
C-F,C[CH]c1ccccc1 + [F],4.424
C-H,C[C](F)c1ccccc1 + [H],3.767
C-C,[CH3] + F[CH]c1ccccc1,3.481

O=C=C(C=O)CO

bond,radicals formed,enthalpy of homolysis (eV)
O-H,[O]CC(=C=O)C=O + [H],4.666
C-C,O=C=[C]C=O + [CH2]O,4.170
C-C,O=C=[C]CO + [CH]=O,4.001
C-H,O=[C]C(=C=O)CO + [H],3.976
C-H,O=C=C([CH]O)C=O + [H],3.862
C-O,[CH2]C(=C=O)C=O + [OH],3.791

NCCC=CC(N)=O

bond,radicals formed,enthalpy of homolysis (eV)
N-H,[NH]C(=O)C=CCCN + [H],4.865
C-H,NCCC=[C]C(N)=O + [H],4.766
C-H,NCC[C]=CC(N)=O + [H],4.612
C-C,[CH2]CN + [CH]=CC(N)=O,4.467
C-C,[CH]=CCCN + N[C]=O,4.363
N-H,[NH]CCC=CC(N)=O + [H],4.347
C-N,NCCC=C[C]=O + [NH2],4.268
C-H,N[CH]CC=CC(N)=O + [H],3.986
C-N,[NH2] + [CH2]CC=CC(N)=O,3.780
C-H,NC[CH]C=CC(N)=O + [H],3.709
C-C,[CH2]N + [CH2]C=CC(N)=O,2.918